**Tautomers, calculated (isolated molecules, 298.15 K, from a machine-learned potential, ±0.5 kcal/mol)**

tautomer A	tautomer B	ΔH (A to B) (kcal/mol)	ΔG (A to B) (kcal/mol)
CN(C)CN(C)C(O)=CBr	CN(C)CN(C)C(=O)CBr	-20.5	-21.5
CN(C)CN(C)C(O)=CC#N	CN(C)CN(C)C(=O)CC#N	-12.5	-13.0
CN(C)CN(C)C(=O)C=C(O)O	CN(C)CN(C)C(=O)CC(=O)O	-7.7	-8.5
CN(C)CN(C)C(O)=CC(=O)O	CN(C)CN(C)C(=O)CC(=O)O	-5.2	-6.1
CN(C)CN(C)C(O)=CC1CC1	CN(C)CN(C)C(=O)CC1CC1	-19.3	-19.9